# Effects of one substituent (computed, gas phase, 298.15 K, ±0.02 eV)

## Bond dissociation enthalpy

substituent: molecule, product, bond dissociation enthalpy (eV)
- cyano: CCCNC(=O)NCC#N, CCCNC([NH])=O + [CH2]C#N, 3.480
- carboxy: CCCNC(=O)NCC(=O)O, CCCNC([NH])=O + [CH2]C(=O)O, 3.743
- methylthio: CCCNC(=O)NCSC, CCCNC([NH])=O + [CH2]SC, 3.630
- dimethylamino: CCCNC(=O)NCN(C)C, CCCNC([NH])=O + [CH2]N(C)C, 3.750
- isopropyl: CCCNC(=O)NCC(C)C, CCCNC([NH])=O + [CH2]C(C)C, 3.941
- methoxycarbonyl: CCCNC(=O)NCC(=O)OC, CCCNC([NH])=O + [CH2]C(=O)OC, 3.758
- methoxy: CCCNC(=O)NCOC, CCCNC([NH])=O + [CH2]OC, 3.985
- aminomethyl: CCCNC(=O)NCCN, CCCNC([NH])=O + [CH2]CN, 3.985
- nitro: CCCNC(=O)NC[N+](=O)[O-], CCCNC([NH])=O + [CH2][N+](=O)[O-], 4.028
- acetoxy: CCCNC(=O)NCOC(C)=O, CCCNC([NH])=O + [CH2]OC(C)=O, 4.105
- fluoro: CCCNC(=O)NCF, CCCNC([NH])=O + [CH2]F, 4.188
- phenyl: CCCNC(=O)NCc1ccccc1, CCCNC([NH])=O + [CH2]c1ccccc1, 3.389
- hydroxy: CCCNC(=O)NCO, CCCNC([NH])=O + [CH2]O, 4.047
- hydroxymethyl: CCCNC(=O)NCCO, CCCNC([NH])=O + [CH2]CO, 4.014
- tert-butyl: CCCNC(=O)NCC(C)(C)C, CCCNC([NH])=O + [CH2]C(C)(C)C, 3.961
- formyl: CCCNC(=O)NCC=O, CCCNC([NH])=O + [CH2]C=O, 3.651
- ethynyl: C#CCNC(=O)NCCC, C#C[CH2] + CCCNC([NH])=O, 3.327
- methyl: CCCNC(=O)NCC, CCCNC([NH])=O + [CH2]C, 3.899
- benzyl: CCCNC(=O)NCCc1ccccc1, CCCNC([NH])=O + [CH2]Cc1ccccc1, 4.017
- cyclopropyl: CCCNC(=O)NCC1CC1, CCCNC([NH])=O + [CH2]C1CC1, 3.793

- formyl: CC(=O)Nc1cccc2ccc(C=O)cc12, CC(=O)Nc1cccc2c[c]c(C=O)cc12 + [H], 4.930
- methyl: CC(=O)Nc1cccc2ccc(C)cc12, CC(=O)Nc1cccc2c[c]c(C)cc12 + [H], 4.893
- hydroxy: CC(=O)Nc1cccc2ccc(O)cc12, CC(=O)Nc1cccc2c[c]c(O)cc12 + [H], 4.931
- fluoro: CC(=O)Nc1cccc2ccc(F)cc12, CC(=O)Nc1cccc2c[c]c(F)cc12 + [H], 5.006
- vinyl: C=Cc1ccc2cccc(NC(C)=O)c2c1, C=Cc1[c]cc2cccc(NC(C)=O)c2c1 + [H], 4.877
- bromo: CC(=O)Nc1cccc2ccc(Br)cc12, CC(=O)Nc1cccc2c[c]c(Br)cc12 + [H], 4.962
- ethynyl: C#Cc1ccc2cccc(NC(C)=O)c2c1, C#Cc1[c]cc2cccc(NC(C)=O)c2c1 + [H], 4.954
- methoxycarbonyl: COC(=O)c1ccc2cccc(NC(C)=O)c2c1, COC(=O)c1[c]cc2cccc(NC(C)=O)c2c1 + [H], 4.947
- mercapto: CC(=O)Nc1cccc2ccc(S)cc12, CC(=O)Nc1cccc2c[c]c(S)cc12 + [H], 4.908
- hydroxymethyl: CC(=O)Nc1cccc2ccc(CO)cc12, CC(=O)Nc1cccc2c[c]c(CO)cc12 + [H], 4.890
- dimethylamino: CC(=O)Nc1cccc2ccc(N(C)C)cc12, CC(=O)Nc1cccc2c[c]c(N(C)C)cc12 + [H], 4.812
- acetyl: CC(=O)Nc1cccc2ccc(C(C)=O)cc12, CC(=O)Nc1cccc2c[c]c(C(C)=O)cc12 + [H], 4.868
- isopropyl: CC(=O)Nc1cccc2ccc(C(C)C)cc12, CC(=O)Nc1cccc2c[c]c(C(C)C)cc12 + [H], 4.868
- acetoxy: CC(=O)Nc1cccc2ccc(OC(C)=O)cc12, CC(=O)Nc1cccc2c[c]c(OC(C)=O)cc12 + [H], 4.980
- aminomethyl: CC(=O)Nc1cccc2ccc(CN)cc12, CC(=O)Nc1cccc2c[c]c(CN)cc12 + [H], 4.889
- nitro: CC(=O)Nc1cccc2ccc([N+](=O)[O-])cc12, CC(=O)Nc1cccc2c[c]c([N+](=O)[O-])cc12 + [H], 5.026
- carbamoyl: CC(=O)Nc1cccc2ccc(C(N)=O)cc12, CC(=O)Nc1cccc2c[c]c(C(N)=O)cc12 + [H], 4.817
- cyclopropyl: CC(=O)Nc1cccc2ccc(C3CC3)cc12, CC(=O)Nc1cccc2c[c]c(C3CC3)cc12 + [H], 4.870
- trifluoromethyl: CC(=O)Nc1cccc2ccc(C(F)(F)F)cc12, CC(=O)Nc1cccc2c[c]c(C(F)(F)F)cc12 + [H], 4.966
- carboxy: CC(=O)Nc1cccc2ccc(C(=O)O)cc12, CC(=O)Nc1cccc2c[c]c(C(=O)O)cc12 + [H], 4.955

## Deprotonation enthalpy

substituent: molecule, product, deprotonation enthalpy (eV)
- nitro: CC(C)N1CCC([N+](=O)[O-])CC1=O, CC(C)N1CC[C-]([N+](=O)[O-])CC1=O, 15.130
- methylsulfonyl: CC(C)N1CCC(S(C)(=O)=O)CC1=O, CC(C)N1CC[C-](S(C)(=O)=O)CC1=O, 15.682
- formyl: CC(C)N1CCC(C=O)CC1=O, CC(C)N1CC[C-](C=O)CC1=O, 15.408
- carboxy: CC(C)N1CCC(C(=O)O)CC1=O, CC(C)N1CC[C-](C(=O)O)CC1=O, 15.637
- methoxycarbonyl: COC(=O)C1CCN(C(C)C)C(=O)C1, COC(=O)[C-]1CCN(C(C)C)C(=O)C1, 15.737
- carbamoyl: CC(C)N1CCC(C(N)=O)CC1=O, CC(C)N1CC[C-](C(N)=O)CC1=O, 15.937
- acetyl: CC(=O)C1CCN(C(C)C)C(=O)C1, CC(=O)[C-]1CCN(C(C)C)C(=O)C1, 15.576
- cyano: CC(C)N1CCC(C#N)CC1=O, CC(C)N1CC[C-](C#N)CC1=O, 15.854